# Conformers, calculated (isolated molecules, atoms numbered as in the SMILES, hydrogens last, ±0.004 eV)

## C[C@](O)(c1ccnnc1B(O)O)C(F)(F)F

| conformer | shape | relative energy (eV) |
| --- | --- | --- |
| 1 | C1-C2-O3-H20 -47°; C1-C2-C4-C5 -106°; N8-C9-B10-O11 179°; C9-B10-O11-H23 179°; C9-B10-O12-H24 0°; hydrogen bond O3-H···O11 1.80 Å; hydrogen bond O12-H···N8 2.03 Å | 0.000 |
| 2 | C1-C2-O3-H20 50°; C1-C2-C4-C5 127°; N8-C9-B10-O11 11°; C9-B10-O11-H23 -4°; C9-B10-O12-H24 178°; hydrogen bond O11-H···N8 2.00 Å | 0.141 |
| 3 | C1-C2-O3-H20 35°; C1-C2-C4-C5 -95°; N8-C9-B10-O11 131°; C9-B10-O11-H23 -172°; C9-B10-O12-H24 5° | 0.145 |
| 4 | C1-C2-O3-H20 175°; C1-C2-C4-C5 -97°; N8-C9-B10-O11 126°; C9-B10-O11-H23 -175°; C9-B10-O12-H24 7° | 0.182 |
| 5 | C1-C2-O3-H20 61°; C1-C2-C4-C5 -42°; N8-C9-B10-O11 67°; C9-B10-O11-H23 -1°; C9-B10-O12-H24 -9° | 0.262 |

## CN(C)[C@]1(/C=N/c2nnccc2N)CN(C#N)[C@H]([N+](=O)[O-])C[C@H]1Cl

| conformer | shape | relative energy (eV) |
| --- | --- | --- |
| 1 | C1-N2-C4-C5 -164°; N2-C4-C5-N6 -134°; C5-N6-C7-N8 22°; C11-C12-N13-H34 19°; N15-C18-N19-O20 166°; hydrogen bond N13-H···N17 2.27 Å | 0.000 |
| 2 | C1-N2-C4-C5 -159°; N2-C4-C5-N6 -106°; C5-N6-C7-N8 -34°; C11-C12-N13-H34 -164°; N15-C18-N19-O20 -14°; hydrogen bond N13-H···N17 2.27 Å | 0.021 |
| 3 | C1-N2-C4-C5 59°; N2-C4-C5-N6 -128°; C5-N6-C7-N8 -38°; C11-C12-N13-H34 -17°; N15-C18-N19-O20 -23°; hydrogen bond N13-H···N17 2.19 Å | 0.093 |
| 4 | C1-N2-C4-C5 -27°; N2-C4-C5-N6 -101°; C5-N6-C7-N8 33°; C11-C12-N13-H34 23°; N15-C18-N19-O20 -10° | 0.116 |
| 5 | C1-N2-C4-C5 -89°; N2-C4-C5-N6 -118°; C5-N6-C7-N8 10°; C11-C12-N13-H34 162°; N15-C18-N19-O20 -2°; hydrogen bond N13-H···N17 2.26 Å | 0.140 |

## CN(C)[C@]1(/C=N/c2nnccc2N)CN(C#N)[C@H]([N+](=O)[O-])C[C@@H]1Cl

| conformer | shape | relative energy (eV) |
| --- | --- | --- |
| 1 | C1-N2-C4-C5 56°; N2-C4-C5-N6 -107°; C5-N6-C7-N8 -33°; C11-C12-N13-H34 -166°; N15-C18-N19-O20 180°; hydrogen bond N13-H···N17 2.23 Å | 0.000 |
| 2 | C1-N2-C4-C5 56°; N2-C4-C5-N6 -103°; C5-N6-C7-N8 -25°; C11-C12-N13-H34 9°; N15-C18-N19-O20 179°; hydrogen bond N13-H···N17 2.22 Å | 0.011 |
| 3 | C1-N2-C4-C5 -78°; N2-C4-C5-N6 -112°; C5-N6-C7-N8 -27°; C11-C12-N13-H34 -165°; N15-C18-N19-O20 179°; hydrogen bond N13-H···N17 2.27 Å | 0.145 |
| 4 | C1-N2-C4-C5 60°; N2-C4-C5-N6 -136°; C5-N6-C7-N8 -34°; C11-C12-N13-H34 -163°; N15-C18-N19-O20 -21°; hydrogen bond N13-H···N17 2.22 Å | 0.197 |

## CN(C)[C@]1(/C=N/c2nnccc2N)CN(C#N)[C@@H]([N+](=O)[O-])C[C@H]1Cl

| conformer | shape | relative energy (eV) |
| --- | --- | --- |
| 1 | C1-N2-C4-C5 -170°; N2-C4-C5-N6 -143°; C5-N6-C7-N8 -29°; C11-C12-N13-H34 -18°; N15-C18-N19-O20 -176°; hydrogen bond N13-H···O21 2.23 Å | 0.000 |
| 2 | C1-N2-C4-C5 -77°; N2-C4-C5-N6 -142°; C5-N6-C7-N8 -28°; C11-C12-N13-H34 -163°; N15-C18-N19-O20 -163° | 0.124 |
| 3 | C1-N2-C4-C5 166°; N2-C4-C5-N6 -17°; C5-N6-C7-N8 -27°; C11-C12-N13-H34 -23°; N15-C18-N19-O20 -162° | 0.213 |

## CN(C)[C@]1(/C=N/c2nnccc2N)CN(C#N)[C@@H]([N+](=O)[O-])C[C@@H]1Cl

| conformer | shape | relative energy (eV) |
| --- | --- | --- |
| 1 | C1-N2-C4-C5 -64°; N2-C4-C5-N6 -97°; C5-N6-C7-N8 -35°; C11-C12-N13-H34 13°; N15-C18-N19-O20 -58°; hydrogen bond N13-H···N17 2.05 Å | 0.000 |
| 2 | C1-N2-C4-C5 55°; N2-C4-C5-N6 -117°; C5-N6-C7-N8 -41°; C11-C12-N13-H34 -16°; N15-C18-N19-O20 -157° | 0.017 |
| 3 | C1-N2-C4-C5 -70°; N2-C4-C5-N6 -103°; C5-N6-C7-N8 -29°; C11-C12-N13-H34 10°; N15-C18-N19-O20 -118°; hydrogen bond N13-H···N17 2.18 Å | 0.027 |
| 4 | C1-N2-C4-C5 149°; N2-C4-C5-N6 129°; C5-N6-C7-N8 50°; C11-C12-N13-H34 -17°; N15-C18-N19-O20 -134°; hydrogen bond N13-H···O21 2.22 Å | 0.077 |

## CCO[C@H]1CC[C@H](C(C)C)N[C@@H]1CC(=O)c1nnco1

| conformer | shape | relative energy (eV) |
| --- | --- | --- |
| 1 | C1-C2-O3-C4 -177°; C2-O3-C4-C5 91°; C6-C7-C8-C9 -62°; N11-C12-C13-C14 -176°; C12-C13-C14-O15 117°; O3 on C4 equatorial; C8 on C7 equatorial; C13 on C12 equatorial | 0.000 |
| 2 | C1-C2-O3-C4 169°; C2-O3-C4-C5 70°; C6-C7-C8-C9 167°; N11-C12-C13-C14 52°; C12-C13-C14-O15 85°; O3 on C4 equatorial; C8 on C7 equatorial; C13 on C12 equatorial | 0.006 |
| 3 | C1-C2-O3-C4 -69°; C2-O3-C4-C5 105°; C6-C7-C8-C9 -62°; N11-C12-C13-C14 -177°; C12-C13-C14-O15 123°; O3 on C4 equatorial; C8 on C7 equatorial; C13 on C12 equatorial | 0.035 |
| 4 | C1-C2-O3-C4 174°; C2-O3-C4-C5 75°; C6-C7-C8-C9 175°; N11-C12-C13-C14 -64°; C12-C13-C14-O15 9°; O3 on C4 equatorial; C8 on C7 equatorial; C13 on C12 equatorial; hydrogen bond N11-H···O15 2.28 Å | 0.060 |
| 5 | C1-C2-O3-C4 83°; C2-O3-C4-C5 89°; C6-C7-C8-C9 52°; N11-C12-C13-C14 -66°; C12-C13-C14-O15 14°; O3 on C4 equatorial; C8 on C7 equatorial; C13 on C12 equatorial; hydrogen bond N11-H···O15 2.28 Å | 0.078 |